# Bond lengths and angles, computed (isolated molecules, atoms numbered as in the SMILES, hydrogens last)

## CS(=O)(=O)[C@@H]1C[C@H]1/C=C/c1ccc(F)cc1

{"bond": "C1-S2", "length_angstrom": 1.765}
{"bond": "S2=O3", "length_angstrom": 1.433}
{"bond": "S2=O4", "length_angstrom": 1.436}
{"bond": "S2-C5", "length_angstrom": 1.750}
{"bond": "C5-C6", "length_angstrom": 1.505}
{"bond": "C6-C7", "length_angstrom": 1.494}
{"bond": "C7-C8", "length_angstrom": 1.480}
{"bond": "C8=C9", "length_angstrom": 1.337}
{"bond": "C9-C10", "length_angstrom": 1.467}
{"bond": "C10:C11", "length_angstrom": 1.397}
{"bond": "C11:C12", "length_angstrom": 1.390}
{"bond": "C12:C13", "length_angstrom": 1.381}
{"bond": "C13-F14", "length_angstrom": 1.343}
{"bond": "C13:C15", "length_angstrom": 1.385}
{"bond": "C15:C16", "length_angstrom": 1.387}
{"bond": "C7-C5", "length_angstrom": 1.513}
{"bond": "C16:C10", "length_angstrom": 1.400}

{"angle": "C1-S2-O3", "value_degrees": 107.9}
{"angle": "C1-S2-O4", "value_degrees": 108.0}
{"angle": "C1-S2-C5", "value_degrees": 103.6}
{"angle": "O3-S2-O4", "value_degrees": 120.1}
{"angle": "O3-S2-C5", "value_degrees": 108.3}
{"angle": "O4-S2-C5", "value_degrees": 107.7}
{"angle": "S2-C5-C6", "value_degrees": 119.2}
{"angle": "S2-C5-C7", "value_degrees": 116.5}
{"angle": "C6-C5-C7", "value_degrees": 59.4}
{"angle": "C5-C6-C7", "value_degrees": 60.6}
{"angle": "C6-C7-C8", "value_degrees": 122.5}
{"angle": "C6-C7-C5", "value_degrees": 60.0}
{"angle": "C8-C7-C5", "value_degrees": 118.0}
{"angle": "C7-C8-C9", "value_degrees": 124.5}

## CS(=O)(=O)[C@@H]1C[C@H]1/C=C\c1ccc(F)cc1

{"bond": "C1-S2", "length_angstrom": 1.764}
{"bond": "S2=O3", "length_angstrom": 1.435}
{"bond": "S2=O4", "length_angstrom": 1.435}
{"bond": "S2-C5", "length_angstrom": 1.749}
{"bond": "C5-C6", "length_angstrom": 1.500}
{"bond": "C6-C7", "length_angstrom": 1.499}
{"bond": "C7-C8", "length_angstrom": 1.476}
{"bond": "C8=C9", "length_angstrom": 1.341}
{"bond": "C9-C10", "length_angstrom": 1.471}
{"bond": "C10:C11", "length_angstrom": 1.399}
{"bond": "C11:C12", "length_angstrom": 1.390}
{"bond": "C12:C13", "length_angstrom": 1.382}
{"bond": "C13-F14", "length_angstrom": 1.343}
{"bond": "C13:C15", "length_angstrom": 1.384}
{"bond": "C15:C16", "length_angstrom": 1.388}
{"bond": "C7-C5", "length_angstrom": 1.517}
{"bond": "C16:C10", "length_angstrom": 1.399}

{"angle": "C1-S2-O3", "value_degrees": 108.0}
{"angle": "C1-S2-O4", "value_degrees": 108.0}
{"angle": "C1-S2-C5", "value_degrees": 104.0}
{"angle": "O3-S2-O4", "value_degrees": 119.9}
{"angle": "O3-S2-C5", "value_degrees": 107.8}
{"angle": "O4-S2-C5", "value_degrees": 108.0}
{"angle": "S2-C5-C6", "value_degrees": 119.4}
{"angle": "S2-C5-C7", "value_degrees": 115.4}
{"angle": "C6-C5-C7", "value_degrees": 59.6}
{"angle": "C5-C6-C7", "value_degrees": 60.8}
{"angle": "C6-C7-C8", "value_degrees": 120.3}
{"angle": "C6-C7-C5", "value_degrees": 59.7}
{"angle": "C8-C7-C5", "value_degrees": 118.3}
{"angle": "C7-C8-C9", "value_degrees": 125.6}

## CS(=O)(=O)/C=C/[C@@H]1C[C@@H]1C(N)=O

{"bond": "C1-S2", "length_angstrom": 1.767}
{"bond": "S2=O3", "length_angstrom": 1.434}
{"bond": "S2=O4", "length_angstrom": 1.433}
{"bond": "S2-C5", "length_angstrom": 1.750}
{"bond": "C5=C6", "length_angstrom": 1.334}
{"bond": "C6-C7", "length_angstrom": 1.468}
{"bond": "C7-C8", "length_angstrom": 1.503}
{"bond": "C8-C9", "length_angstrom": 1.494}
{"bond": "C9-C10", "length_angstrom": 1.494}
{"bond": "C10-N11", "length_angstrom": 1.360}
{"bond": "C10=O12", "length_angstrom": 1.216}
{"bond": "C9-C7", "length_angstrom": 1.530}

{"angle": "C1-S2-O3", "value_degrees": 107.5}
{"angle": "C1-S2-O4", "value_degrees": 107.7}
{"angle": "C1-S2-C5", "value_degrees": 103.6}
{"angle": "O3-S2-O4", "value_degrees": 120.5}
{"angle": "O3-S2-C5", "value_degrees": 107.4}
{"angle": "O4-S2-C5", "value_degrees": 108.8}
{"angle": "S2-C5-C6", "value_degrees": 120.6}
{"angle": "C5-C6-C7", "value_degrees": 122.5}
{"angle": "C6-C7-C8", "value_degrees": 120.4}
{"angle": "C6-C7-C9", "value_degrees": 120.6}
{"angle": "C8-C7-C9", "value_degrees": 59.0}
{"angle": "C7-C8-C9", "value_degrees": 61.4}
{"angle": "C8-C9-C10", "value_degrees": 117.2}
{"angle": "C8-C9-C7", "value_degrees": 59.6}